**Enthalpies of homolysis (calculated, isolated molecules, 298.15 K, some bonds left out, ±0.5 kcal/mol)**

O=C(S)C(=O)[N+](=O)[O-]:

bond: radicals formed; enthalpy of homolysis (kcal/mol)
- C-N: O=[C]C(=O)S + O=[N+][O-]; 45.1
- C-S: O=[C]C(=O)[N+](=O)[O-] + [SH] (sulfanyl radical); 66.7
- S-H: O=C([S])C(=O)[N+](=O)[O-] + [H] (hydrogen atom); 90.2

O=C([SiH3])C(=O)Cc1ccccc1:

- C-C: O=[C][SiH3] + O=[C]Cc1ccccc1; 66.5
- C-C: O=[C]C(=O)[SiH3] + [CH2]c1ccccc1 (benzyl radical); 68.1
- C-Si: O=[C]C(=O)Cc1ccccc1 + [SiH3]; 71.3
- C-H: O=C([SiH3])C(=O)[CH]c1ccccc1 + [H] (hydrogen atom); 81.7
- Si-H: O=C([SiH2])C(=O)Cc1ccccc1 + [H] (hydrogen atom); 88.5
- C-C: [CH2]C(=O)C(=O)[SiH3] + [c]1ccccc1 (phenyl radical); 95.7
- C-H: O=C([SiH3])C(=O)Cc1c[c]ccc1 + [H] (hydrogen atom); 112.8
- C-H: O=C([SiH3])C(=O)Cc1cc[c]cc1 + [H] (hydrogen atom); 113.0
- C-H: O=C([SiH3])C(=O)Cc1[c]cccc1 + [H] (hydrogen atom); 113.1